Reaction enthalpies from bond strengths, calculated (gas phase, 298.15 K, bond dissociation enthalpies in kJ/mol, ±2 kJ/mol)

O=C(CO[N+](=O)[O-])NCBr + [H][H] -> O=CCO[N+](=O)[O-] + NCBr
Broken: C-N in O=C(CO[N+](=O)[O-])NCBr 407.6, H-H in [H][H] 435.4
Formed: C-H in O=CCO[N+](=O)[O-] 375.7, N-H in NCBr 436.0
ΔH = 843.0 - 811.7 = 31.3 kJ/mol